# Calculated torsional energies (isolated molecules, the rest relaxed at each angle, atoms numbered as in the SMILES, hydrogens last, from a machine-learned potential, ±0.1 kcal/mol)

## BCCC#N

B1-C2-C3-C4 angle (degrees),energy (kcal/mol)
0,3.4
30,1.6
60,0.1
90,0.9
120,2.5
150,0.8
180,0.0
210,0.8
240,2.5
270,0.9
300,0.1
330,1.6

## C#CCOC(F)(F)F

C3-O4-C5-F6 angle (degrees),energy (kcal/mol)
0,2.9
30,1.4
60,0.0
90,1.4
120,2.9
150,1.4
180,0.0
210,1.4
240,2.9
270,1.4
300,0.0
330,1.4

## C=CS(=O)(=O)CC

C2-S3-C6-C7 angle (degrees),energy (kcal/mol)
0,4.0
30,2.1
60,0.0
90,0.9
120,3.0
150,1.3
180,0.1
210,1.3
240,3.0
270,0.9
300,0.0
330,2.1